One bond to hydrogen stretched or pressed, calculated positions (Å) and forces (meV/Å, ±9). Atoms in the order of the SMILES, hydrogens last

molecule	bond	relaxed length (Å)	length (Å)	force on H, away from its neighbour (meV/Å)	energy above the relaxed shape (meV)
O=C(O)C[C@H](O)CO	C4–H11	1.093	1.202	-2625	160
N#C[C@H](CC1CCC1)Oc1ccccc1	C6–H21	1.087	0.956	6489	374
C#C/C=C\C=C\CF	C7–H15	1.091	0.960	6312	361

**O=C(O)C[C@H](O)CO**

atom x y z Fx Fy Fz
O1 0.006 1.849 1.595 3 -69 0
C2 -0.123 0.672 1.836 -105 18 9
O3 -0.283 0.208 3.085 10 -12 -16
C4 -0.136 -0.428 0.814 -2151 -863 -107
C5 0.269 0.071 -0.562 -151 -17 22
O6 -0.623 1.068 -1.033 26 35 14
C7 0.221 -1.037 -1.589 0 -18 -29
O8 0.606 -0.566 -2.861 4 -10 7
H9 -0.283 0.977 3.669 4 14 4
H10 0.522 -1.226 1.160 -88 -39 -7
H11 -1.251 -0.876 0.780 2432 985 94
H12 1.287 0.472 -0.522 7 -3 25
H13 -0.536 1.821 -0.438 -1 -35 -25
H14 0.914 -1.833 -1.319 6 -1 0
H15 -0.793 -1.452 -1.613 9 13 8
H16 0.103 0.240 -3.010 -5 3 -1

**N#C[C@H](CC1CCC1)Oc1ccccc1**

atom x y z Fx Fy Fz
N1 1.378 -3.517 0.719 -16 59 -14
C2 1.078 -2.440 0.425 20 -74 24
C3 0.721 -1.064 0.019 11 1 -21
C4 1.939 -0.338 -0.533 -14 18 24
C5 1.566 1.013 -1.101 -15 -49 -54
C6 2.627 1.789 -1.911 -3287 -4385 -2993
C7 1.496 2.250 -2.857 -4 -99 -12
C8 0.650 1.063 -2.346 -50 17 5
O9 0.243 -0.317 1.115 -33 5 29
C10 -1.028 -0.569 1.568 31 29 9
C11 -1.497 0.327 2.527 -44 -27 -1
C12 -2.771 0.168 3.050 58 6 -16
C13 -3.581 -0.882 2.625 -39 -9 6
C14 -3.102 -1.770 1.675 -15 -14 3
C15 -1.822 -1.625 1.139 21 -25 -40
H16 -0.050 -1.131 -0.755 -6 -3 -4
H17 2.675 -0.242 0.267 -4 -2 -12
H18 2.379 -0.960 -1.315 6 -12 -12
H19 1.156 1.649 -0.315 10 10 0
H20 3.305 1.100 -2.417 -61 -70 -50
H21 3.139 2.456 -1.457 3426 4556 3102
H22 1.074 3.200 -2.533 3 22 7
H23 1.711 2.299 -3.921 -13 6 -3
H24 0.801 0.179 -2.970 1 -1 -4
H25 -0.417 1.216 -2.196 0 -6 -4
H26 -0.854 1.134 2.844 12 14 3
H27 -3.131 0.867 3.791 -4 8 13
H28 -4.573 -1.006 3.036 7 1 -7
H29 -3.716 -2.595 1.344 2 7 1
H30 -1.467 -2.347 0.419 -7 19 20

**C#C/C=C\C=C\CF**

atom x y z Fx Fy Fz
C1 -0.911 2.001 2.663 8 7 22
C2 -1.393 1.538 1.657 -7 -7 -18
C3 -1.987 1.004 0.479 -18 4 -1
C4 -1.335 0.220 -0.402 -35 4 15
C5 0.050 -0.177 -0.272 19 -37 -60
C6 0.665 -0.984 -1.149 -60 139 58
C7 2.076 -1.424 -0.992 -399 5982 -501
F8 2.806 -1.091 -2.129 71 80 -122
H9 -0.488 2.408 3.548 2 0 -4
H10 -3.025 1.253 0.305 14 -1 -3
H11 -1.877 -0.141 -1.267 6 0 0
H12 0.597 0.202 0.584 2 9 9
H13 0.129 -1.362 -2.013 -1 -7 -5
H14 2.546 -0.939 -0.137 -29 94 -6
H15 2.138 -2.377 -0.892 427 -6268 616